Computed geometry (gas phase, Å, at the energy minimum)

20
C4H9NO5S
C 0.9702 -0.0122 -1.0588
H -3.0380 -0.1656 -1.4349
O -1.0515 0.9034 -0.0796
H -0.4828 1.0112 1.7502
O 2.9042 -0.1031 2.2003
S 1.8940 -0.6751 1.3772
C -0.4952 0.3703 -1.0118
H 1.4082 0.4541 -1.9412
H -2.6418 1.4395 -2.0775
H -2.8227 0.0562 -3.1941
O 2.0057 -1.9902 0.8277
O -0.0639 0.6757 2.5542
H -0.3837 -1.1844 1.6757
C 0.3353 -0.6243 2.2763
O -1.0992 0.0498 -2.1490
N 1.7212 0.3482 0.1132
H 1.7613 1.3203 0.3776
C -2.4991 0.3712 -2.2100
H 0.5304 -1.1556 3.2060
H 1.0473 -1.0893 -1.2014
SMILES: COC(=O)CNS(=O)(=O)CO

28
C10H16O2
C -1.0843 0.4051 1.4398
H 0.4490 -2.9977 -3.2341
H -0.6890 0.0613 3.5955
C 0.4897 -2.4630 -2.2909
H -0.1052 -2.9687 -1.5317
H 1.5097 -2.4299 -1.9093
H 1.8257 2.6664 -0.4367
H 2.3037 0.6570 0.8867
C -1.4435 0.3999 2.9000
H 1.9827 0.5482 -1.6996
H 0.7225 1.5391 -2.4410
C 1.0470 1.9130 -0.3188
H 0.0993 2.4499 -0.2319
C -0.0257 -1.0676 -2.4883
H 0.6341 -0.7526 1.8336
C 1.3004 1.0853 0.9375
C 0.9995 0.9991 -1.5367
C -0.0100 -0.1194 -1.3002
H -2.0792 1.1893 3.2696
H 1.2489 1.7048 1.8340
H -1.0168 0.3089 -1.2294
C -2.0446 -0.6168 1.9699
H -3.0887 -0.5179 1.7169
H -1.5091 1.2089 0.8543
C 0.2983 -0.0577 1.0611
H -1.6841 -1.6329 2.0346
O -0.4296 -0.6599 -3.5557
O 0.2994 -0.8522 -0.1294
SMILES: CC(=O)[C@@H]1CCC[C@@H](C2CC2)O1

18
C7H8ClNO
H -1.0259 1.0937 1.3681
Cl -1.1425 -4.6390 -0.7956
H 2.2589 1.1065 -0.3713
H 0.6998 3.0678 -0.2218
H 0.0536 0.7431 -1.4701
C -0.7393 -3.0590 -0.3039
C -0.5439 -1.9341 -1.1425
C 0.0799 0.4881 -0.4116
C -0.7161 1.5277 0.4194
H -1.5681 2.0018 -0.0612
H 1.5967 0.4787 1.1550
N -0.5769 -2.7922 0.9637
H -0.6173 -1.8839 -2.2122
C 0.5918 2.3324 0.5736
O -0.2583 -1.4356 0.9929
H 0.7814 2.8099 1.5305
C -0.2437 -0.9448 -0.2631
C 1.3698 1.0391 0.2501
SMILES: Clc1cc(C2CCC2)on1